## Computed vibrations (gas phase, harmonic)

### C#CCC[C@H](C(=O)O)c1ccc(C(F)(F)F)cc1, C13H11F3O2

Vibrational wavenumbers, cm⁻¹: 4, 29, 36, 41, 55, 82, 117, 124, 146, 197, 223, 261, 295, 322, 343, 363, 404, 410, 416, 477, 523, 550, 572, 585, 614, 638, 645, 647, 654, 664, 732, 755, 791, 797, 856, 861, 864, 883, 968, 984, 998, 1023, 1038, 1047, 1092, 1109, 1130, 1161, 1178, 1197, 1208, 1209, 1219, 1254, 1287, 1322, 1342, 1358, 1361, 1372, 1379, 1417, 1455, 1482, 1492, 1558, 1630, 1667, 1809, 2173, 3050, 3059, 3086, 3095, 3115, 3183, 3190, 3209, 3214, 3461, 3766
Zero-point energy: 564.2 kJ/mol
Entropy at 298.15 K (vibrations below 60 cm^-1 counted as 60): 555.8 J/(mol K)
Rotational constants (GHz): 0.651, 0.225, 0.193

### C#CCC[C@H](C(=O)O)c1ccc(OC)cc1, C13H14O3

Vibrational wavenumbers, cm⁻¹: 30, 36, 40, 62, 82, 99, 135, 154, 173, 220, 252, 268, 316, 343, 355, 383, 406, 425, 484, 530, 541, 570, 612, 639, 642, 650, 664, 701, 737, 790, 814, 826, 850, 863, 882, 946, 973, 986, 1021, 1031, 1048, 1083, 1108, 1130, 1160, 1183, 1196, 1200, 1213, 1220, 1254, 1278, 1295, 1324, 1339, 1361, 1371, 1381, 1417, 1458, 1480, 1481, 1491, 1507, 1518, 1554, 1630, 1663, 1806, 2172, 3022, 3050, 3056, 3081, 3090, 3094, 3112, 3159, 3177, 3182, 3206, 3220, 3462, 3767
Zero-point energy: 637.2 kJ/mol
Entropy at 298.15 K (vibrations below 60 cm^-1 counted as 60): 531.3 J/(mol K)
Rotational constants (GHz): 0.714, 0.336, 0.269

### C#CCC[C@H](C=C)C(=O)O, C8H10O2

Vibrational wavenumbers, cm⁻¹: 24, 40, 78, 93, 171, 190, 221, 286, 323, 346, 411, 470, 549, 606, 637, 646, 654, 698, 760, 790, 874, 933, 948, 955, 1015, 1026, 1057, 1093, 1135, 1172, 1235, 1242, 1292, 1317, 1337, 1373, 1376, 1410, 1470, 1481, 1494, 1694, 1812, 2174, 3046, 3056, 3085, 3096, 3106, 3144, 3170, 3239, 3463, 3764
Zero-point energy: 425.1 kJ/mol
Entropy at 298.15 K (vibrations below 60 cm^-1 counted as 60): 432.7 J/(mol K)
Rotational constants (GHz): 1.833, 0.883, 0.747

### C#CCC[C@H](COC)C(=O)O, C8H12O3

Vibrational wavenumbers, cm⁻¹: 35, 48, 64, 81, 103, 147, 198, 216, 229, 310, 338, 357, 363, 480, 505, 546, 627, 633, 644, 650, 757, 775, 861, 891, 939, 989, 1037, 1057, 1102, 1137, 1162, 1177, 1187, 1210, 1242, 1251, 1284, 1305, 1346, 1362, 1378, 1422, 1425, 1481, 1486, 1494, 1500, 1514, 1538, 1818, 2172, 2996, 3004, 3045, 3050, 3053, 3056, 3074, 3094, 3128, 3144, 3462, 3777
Zero-point energy: 501.0 kJ/mol
Entropy at 298.15 K (vibrations below 60 cm^-1 counted as 60): 464.7 J/(mol K)
Rotational constants (GHz): 1.227, 0.789, 0.598

### C#CCC[C@H]([SiH3])C(=O)O, C6H10O2Si

Vibrational wavenumbers, cm⁻¹: 37, 50, 80, 103, 155, 172, 191, 276, 315, 348, 473, 536, 547, 575, 632, 643, 654, 657, 704, 787, 854, 890, 917, 938, 963, 966, 1016, 1062, 1102, 1148, 1158, 1224, 1257, 1315, 1365, 1385, 1410, 1482, 1490, 1798, 2173, 2257, 2263, 2276, 3049, 3056, 3058, 3098, 3107, 3463, 3770
Zero-point energy: 378.3 kJ/mol
Entropy at 298.15 K (vibrations below 60 cm^-1 counted as 60): 434.8 J/(mol K)
Rotational constants (GHz): 1.677, 0.924, 0.787

### C=C(C)[C@H](CCOC)C(=O)O, C8H14O3

Vibrational wavenumbers, cm⁻¹: 30, 38, 53, 81, 100, 150, 170, 188, 225, 235, 306, 315, 378, 435, 462, 521, 562, 606, 646, 714, 746, 802, 870, 911, 923, 956, 1001, 1034, 1056, 1075, 1115, 1117, 1161, 1181, 1190, 1217, 1253, 1269, 1297, 1309, 1328, 1391, 1415, 1422, 1424, 1456, 1474, 1482, 1491, 1500, 1504, 1514, 1534, 1702, 1802, 2984, 2995, 3020, 3036, 3050, 3059, 3098, 3102, 3117, 3132, 3140, 3145, 3235, 3766
Zero-point energy: 562.3 kJ/mol
Entropy at 298.15 K (vibrations below 60 cm^-1 counted as 60): 473.1 J/(mol K)
Rotational constants (GHz): 1.475, 0.685, 0.610